Calculated enthalpies of isomers of C5H7BrN2O (gas phase, 298.15 K, ±1.7 kJ/mol)

isomer: relative enthalpy (kJ/mol)
- CC(=O)N/N=C/C=C\Br: 101.2
- CC(=O)N/C=C\C=N\Br: 66.2
- CN(CBr)C(=O)CC#N: 0.0
- CC(=O)[C@](N)(C#N)CBr: 28.4